## Vibrations of CO[C@@](O)(CN)Cc1ccncc1, C9H14N2O2 (computed, isolated molecules, harmonic)

Vibrational wavenumbers, cm⁻¹: 29, 59, 91, 114, 136, 190, 209, 250, 264, 311, 341, 352, 386, 401, 418, 490, 566, 601, 660, 668, 680, 750, 767, 821, 865, 867, 883, 888, 956, 978, 1003, 1010, 1032, 1079, 1094, 1102, 1113, 1117, 1161, 1186, 1194, 1233, 1243, 1249, 1257, 1295, 1326, 1359, 1374, 1406, 1445, 1465, 1470, 1486, 1499, 1513, 1526, 1534, 1608, 1648, 1649, 3018, 3046, 3065, 3102, 3104, 3115, 3146, 3168, 3173, 3187, 3213, 3524, 3613, 3655
Zero-point energy: 603 kJ/mol
Entropy at 298.15 K (vibrations below 60 cm^-1 counted as 60): 464.0 J/(mol K)
Rotational constants (GHz): 1.445, 0.503, 0.455